Conformers, computed (gas phase, atoms numbered as in the SMILES, hydrogens last, machine-learned potential, ±0.1 kcal/mol):

**COc1ccc([C@@H]2O[C@H]2c2ccc(N)cc2)cc1**

conformer: shape | relative energy (kcal/mol)
- 1: C1-O2-C3-C4 178°; C5-C6-C7-O8 -164°; O8-C9-C10-C11 22°; C12-C13-N14-H28 -27° | 0.00
- 2: C1-O2-C3-C4 1°; C5-C6-C7-O8 19°; O8-C9-C10-C11 -160°; C12-C13-N14-H28 -26° | 0.05
- 3: C1-O2-C3-C4 -180°; C5-C6-C7-O8 22°; O8-C9-C10-C11 -161°; C12-C13-N14-H28 -157° | 0.05

**CP(C)[C@@H]1O[C@H]1C(N)=O**

- 1: C1-P2-C4-O5 39°; O5-C6-C7-N8 9°; C6-C7-N8-H18 -176° | 0.00
- 2: C1-P2-C4-O5 171°; O5-C6-C7-N8 7°; C6-C7-N8-H18 -176° | 0.50
- 3: C1-P2-C4-O5 57°; O5-C6-C7-N8 7°; C6-C7-N8-H18 -177° | 1.24

**CP(C)[C@@H]1O[C@@H]1CC#N**

- 1: C1-P2-C4-O5 172°; O5-C6-C7-C8 -154° | 0.00
- 2: C1-P2-C4-O5 -175°; O5-C6-C7-C8 80° | 1.34
- 3: C1-P2-C4-O5 179°; O5-C6-C7-C8 82° | 1.34
- 4: C1-P2-C4-O5 163°; O5-C6-C7-C8 -148° | 4.63